Computed enthalpies of isomers (gas phase, 298.15 K)

C7H10Si (±1.5 kJ/mol):

isomer,enthalpy above the lowest of these (kJ/mol)
[SiH3]C1C=CC=CC=C1,0
C#CC1=CCC[C@@H]1[SiH3],75
CC#CC[SiH2]C#CC,110
C#CCC[SiH2]CC#C,170
CC#CC=C=CC[SiH3],179
C#CCC1=C[C@@H]([SiH3])C1,184

C9H17N5OS (±3 kJ/mol):

isomer,enthalpy above the lowest of these (kJ/mol)
CC(=O)N[C@@H](c1snnc1CNN)C(C)C,0
NC[C@@H]1C[C@H](NO)C[C@@H]1NCc1csnn1,150

C13H10ClN (±1 kJ/mol):

isomer,enthalpy above the lowest of these (kJ/mol)
N#Cc1ccc([C@H]2C=C[C@@H](Cl)C=C2)cc1,0
N#Cc1ccc([C@H]2C=C[C@H](Cl)C=C2)cc1,2

C14H13NO2 (±3 kJ/mol):

isomer,enthalpy above the lowest of these (kJ/mol)
O=C(N[C@@H](O)c1ccccc1)c1ccccc1,0
CC(=O)Oc1cnccc1Cc1ccccc1,36
O=C(Cc1ccccc1)OCc1ccncc1,46
COC(=O)c1cc(Cc2ccccc2)ccn1,47

C10H14 (±0.8 kJ/mol):

isomer,enthalpy above the lowest of these (kJ/mol)
CC#C[C@@H]1C[C@@H]1/C=C/CC,0
CC#C[C@@H]1C[C@H]1/C=C/CC,3
CC#C[C@@H]1C[C@@H]1/C=C\CC,5
CC#C[C@@H]1C[C@H]1/C=C\CC,8

C11H16O3 (±1 kJ/mol):

isomer,enthalpy above the lowest of these (kJ/mol)
C=C[C@@H](C[C@H](C=C)C(C)=O)OC(C)=O,0
C=C[C@H](C[C@H](C=C)C(C)=O)OC(C)=O,6